## Vibrations (calculated, gas phase, harmonic)

### O=CN1C[C@@H]1c1ccncc1, C8H8N2O

Harmonic vibrations (cm^-1): 36, 76, 142, 158, 190, 303, 353, 384, 405, 550, 576, 667, 677, 755, 790, 813, 852, 889, 965, 983, 1006, 1008, 1014, 1034, 1067, 1089, 1100, 1117, 1130, 1171, 1236, 1245, 1272, 1320, 1360, 1402, 1432, 1456, 1514, 1535, 1613, 1652, 1768, 3010, 3121, 3159, 3173, 3176, 3193, 3204, 3222
Zero-point energy: 4.052 eV
Entropy at 298.15 K (vibrations below 60 cm^-1 counted as 60): 399.2 J/(mol K)
Rotational constants (GHz): 2.930, 0.605, 0.585

### OC[C@@H](Br)CC(F)(F)F, C4H6BrF3O

Harmonic vibrations (cm^-1): 26, 80, 129, 155, 199, 225, 301, 368, 389, 393, 538, 543, 591, 638, 715, 845, 887, 939, 993, 1079, 1130, 1151, 1184, 1212, 1257, 1284, 1303, 1371, 1391, 1424, 1427, 1478, 1510, 3046, 3091, 3119, 3123, 3151, 3804
Zero-point energy: 2.882 eV
Entropy at 298.15 K (vibrations below 60 cm^-1 counted as 60): 411.5 J/(mol K)
Rotational constants (GHz): 1.917, 0.579, 0.504